Effects of one substituent (computed, gas phase, 298.15 K, ±0.5 kcal/mol)

Bond dissociation enthalpy

substituent: molecule; product; bond dissociation enthalpy (kcal/mol)
dihydroxyboryl: N=C(O)CB(O)O; N=[C]CB(O)O + [OH]; 106.0
methyl: CCC(=N)O; CC[C]=N + [OH]; 107.2
allyl: C=CCCC(=N)O; C=CCC[C]=N + [OH]; 107.2
trimethylsilyl: C[Si](C)(C)CC(=N)O; C[Si](C)(C)C[C]=N + [OH]; 107.4
difluoromethyl: N=C(O)CC(F)F; N=[C]CC(F)F + [OH]; 108.0
aminomethyl: N=C(O)CCN; N=[C]CCN + [OH]; 108.8
vinyl: C=CCC(=N)O; C=CC[C]=N + [OH]; 108.9
fluoro: N=C(O)CF; N=[C]CF + [OH]; 109.4
phenyl: N=C(O)Cc1ccccc1; N=[C]Cc1ccccc1 + [OH]; 109.4
2-thienyl: N=C(O)Cc1cccs1; N=[C]Cc1cccs1 + [OH]; 109.8
methylsulfinyl: CS(=O)CC(=N)O; CS(=O)C[C]=N + [OH]; 110.0
ethynyl: C#CCC(=N)O; C#CC[C]=N + [OH]; 110.3

Deprotonation enthalpy

substituent: molecule; product; deprotonation enthalpy (kcal/mol)
acetyl: CC(=O)CC(=O)CO; CC(=O)[CH-]C(=O)CO; 332.1
4-(trifluoromethyl)phenyl: O=C(CO)Cc1ccc(C(F)(F)F)cc1; O=C([CH-]c1ccc(C(F)(F)F)cc1)CO; 332.3
4-pyridyl: O=C(CO)Cc1ccncc1; O=C([CH-]c1ccncc1)CO; 333.3
methylsulfinyl: CS(=O)CC(=O)CO; CS(=O)[CH-]C(=O)CO; 339.9
4-methylphenyl: Cc1ccc(CC(=O)CO)cc1; Cc1ccc([CH-]C(=O)CO)cc1; 342.9
2-furyl: O=C(CO)Cc1ccco1; O=C([CH-]c1ccco1)CO; 344.0
acetamido: CC(=O)NCC(=O)CO; CC(=O)N[CH-]C(=O)CO; 344.9
silyl: O=C(CO)C[SiH3]; O=C([CH-][SiH3])CO; 345.5
fluoromethyl: O=C(CO)CCF; O=C([CH-]CF)CO; 347.6
propargyl: C#CCCC(=O)CO; C#CC[CH-]C(=O)CO; 353.3
fluoro: O=C(CO)CF; O=C([CH-]F)CO; 355.4
methoxy: COCC(=O)CO; CO[CH-]C(=O)CO; 356.7

Proton affinity

substituent: molecule; product; proton affinity (kcal/mol)
chloro: O=C(CCl)OCS; O=C(CCl)[OH+]CS; 173.4
fluoro: O=C(CF)OCS; O=C(CF)[OH+]CS; 173.6
bromo: O=C(CBr)OCS; O=C(CBr)[OH+]CS; 175.4
H: CC(=O)OCS; CC(=O)[OH+]CS; 176.8
amino: NCC(=O)OCS; NCC(=O)[OH+]CS; 177.3
ethynyl: C#CCC(=O)OCS; C#CCC(=O)[OH+]CS; 177.9
ethyl: CCCC(=O)OCS; CCCC(=O)[OH+]CS; 180.1
isopropyl: CC(C)CC(=O)OCS; CC(C)CC(=O)[OH+]CS; 181.4
methylthio: CSCC(=O)OCS; CSCC(=O)[OH+]CS; 184.6
phenyl: O=C(Cc1ccccc1)OCS; O=C(Cc1ccccc1)[OH+]CS; 185.4
methylperoxy: COOCC(=O)OCS; COOCC(=O)[OH+]CS; 186.3
4-methylphenyl: Cc1ccc(CC(=O)OCS)cc1; Cc1ccc(CC(=O)[OH+]CS)cc1; 187.2